# Computed conformers of C#CCC[C@H](CO)[S@@](C)=O (isolated molecules, atoms numbered as in the SMILES, hydrogens last, from a machine-learned potential, ±0.1 kcal/mol)

conformer	shape	energy above the lowest (kcal/mol)
1	C2-C3-C4-C5 -64°; C3-C4-C5-C6 -80°; C4-C5-C6-O7 164°; C5-C6-O7-H19 56°; C4-C5-S8-C9 56°; hydrogen bond O7-H···O10 1.93 Å	0.00
2	C2-C3-C4-C5 178°; C3-C4-C5-C6 -179°; C4-C5-C6-O7 163°; C5-C6-O7-H19 58°; C4-C5-S8-C9 54°; hydrogen bond O7-H···O10 1.92 Å	0.60
3	C2-C3-C4-C5 -81°; C3-C4-C5-C6 -171°; C4-C5-C6-O7 160°; C5-C6-O7-H19 57°; C4-C5-S8-C9 57°; hydrogen bond O7-H···O10 1.89 Å	1.34
4	C2-C3-C4-C5 173°; C3-C4-C5-C6 67°; C4-C5-C6-O7 -59°; C5-C6-O7-H19 -53°; C4-C5-S8-C9 -40°; hydrogen bond O7-H···O10 1.98 Å	1.57
5	C2-C3-C4-C5 62°; C3-C4-C5-C6 -155°; C4-C5-C6-O7 -179°; C5-C6-O7-H19 176°; C4-C5-S8-C9 -146°	1.59